Heats of reaction, calculated (gas phase, 298.15 K, machine-learned potential, ±0.8 kcal/mol)

reaction: heat of reaction (kcal/mol); Gibbs energy of reaction (kcal/mol)
CN(C)c1cccc(C#N)c1S(C)(=O)=O + nitric acid, O[N+](=O)[O-] ⇌ CN(C)c1c([N+](=O)[O-])ccc(C#N)c1S(C)(=O)=O + water, O: -21.9; -20.6
CN(C)c1cccc(C#N)c1S(C)(=O)=O + chlorine, ClCl ⇌ CN(CCl)c1cccc(C#N)c1S(C)(=O)=O + hydrogen chloride, Cl: -33.4; -32.8
CN(C)c1cccc(C(=O)O)c1Br + chlorine, ClCl ⇌ CN(C)c1ccc(Cl)c(C(=O)O)c1Br + hydrogen chloride, Cl: -26.9; -26.7
CN(C)c1cccc(C(=O)O)c1Br + nitric acid, O[N+](=O)[O-] ⇌ CN(C)c1c([N+](=O)[O-])ccc(C(=O)O)c1Br + water, O: -22.0; -21.6
CN(C)c1cccc(CO)c1O + methane, C ⇌ methanol, CO + Cc1cccc(N(C)C)c1O: 5.5; 2.9
CN(C)c1cccc(CO)c1O + chlorine, ClCl ⇌ CN(CCl)c1cccc(CO)c1O + hydrogen chloride, Cl: -32.3; -31.6
CN(C)c1cccc(Cc2ccccc2)c1Cl + chlorine, ClCl ⇌ CN(C)c1cccc(Cc2cccc(Cl)c2)c1Cl + hydrogen chloride, Cl: -29.8; -28.9
CN(C)c1cccc(Cc2ccccc2)c1Cl + chlorine, ClCl ⇌ CN(CCl)c1cccc(Cc2ccccc2)c1Cl + hydrogen chloride, Cl: -33.7; -33.4
CN(C)c1cccc(F)c1O + chlorine, ClCl ⇌ CN(CCl)c1cccc(F)c1O + hydrogen chloride, Cl: -32.8; -32.0
CN(C)c1cccc(F)c1O + chlorine, ClCl ⇌ CN(C)c1ccc(Cl)c(F)c1O + hydrogen chloride, Cl: -26.7; -26.2
CN(C)c1cccc(N)c1C(F)(F)F + chlorine, ClCl ⇌ CN(C)c1c(Cl)ccc(N)c1C(F)(F)F + hydrogen chloride, Cl: -26.7; -26.2
CN(C)c1cccc(N)c1C(F)(F)F + chlorine, ClCl ⇌ CN(C)c1ccc(Cl)c(N)c1C(F)(F)F + hydrogen chloride, Cl: -29.6; -29.0
CN(C)c1cccc(O)c1F + nitric acid, O[N+](=O)[O-] ⇌ CN(C)c1cc([N+](=O)[O-])cc(O)c1F + water, O: -30.5; -29.2
CN(C)c1cccc(O)c1F + nitric acid, O[N+](=O)[O-] ⇌ CN(C)c1ccc([N+](=O)[O-])c(O)c1F + water, O: -31.3; -30.3
COC(=O)c1c(Br)cccc1C(=O)O + methanol, CO ⇌ COC(=O)c1cccc(Br)c1C(=O)OC + water, O: -5.3; -4.0
COC(=O)c1c(Br)cccc1C(=O)O + chlorine, ClCl ⇌ O=C(O)c1cccc(Br)c1C(=O)OCCl + hydrogen chloride, Cl: -28.0; -26.9